Conformers, computed (isolated molecules, atoms numbered as in the SMILES, hydrogens last, machine-learned potential, ±0.004 eV):

OC(O)(CC1CC1)Oc1ccccc1

conformer	shape	relative energy (eV)
1	H15-O1-C2-O3 45°; O1-C2-O3-H16 -171°; O1-C2-C4-C5 178°; C2-C4-C5-C6 152°; O1-C2-O8-C9 -71°	0.000
2	H15-O1-C2-O3 40°; O1-C2-O3-H16 173°; O1-C2-C4-C5 180°; C2-C4-C5-C6 154°; O1-C2-O8-C9 55°	0.005
3	H15-O1-C2-O3 45°; O1-C2-O3-H16 -147°; O1-C2-C4-C5 -178°; C2-C4-C5-C6 -93°; O1-C2-O8-C9 -68°	0.025
4	H15-O1-C2-O3 42°; O1-C2-O3-H16 -139°; O1-C2-C4-C5 178°; C2-C4-C5-C6 -97°; O1-C2-O8-C9 -70°	0.027
5	H15-O1-C2-O3 -51°; O1-C2-O3-H16 -73°; O1-C2-C4-C5 64°; C2-C4-C5-C6 87°; O1-C2-O8-C9 -44°	0.027

C#C[C@H](N)NC(=O)c1ccccc1

conformer	shape	relative energy (eV)
1	C2-C3-N4-H16 179°; C2-C3-N5-C6 -169°; C3-N5-C6-O7 1°; N5-C6-C8-C9 -22°	0.000
2	C2-C3-N4-H16 -63°; C2-C3-N5-C6 -165°; C3-N5-C6-O7 -5°; N5-C6-C8-C9 -160°	0.004
3	C2-C3-N4-H16 49°; C2-C3-N5-C6 -168°; C3-N5-C6-O7 7°; N5-C6-C8-C9 -21°	0.037
4	C2-C3-N4-H16 43°; C2-C3-N5-C6 -88°; C3-N5-C6-O7 -6°; N5-C6-C8-C9 23°	0.093

OB(O)/C=C/[C@H](O)OC(F)(F)F

conformer	shape	relative energy (eV)
1	H13-O1-B2-O3 1°; O1-B2-O3-H14 -179°; O1-B2-C4-C5 4°; C4-C5-C6-O7 -9°; C5-C6-O7-H18 172°	0.000
2	H13-O1-B2-O3 -1°; O1-B2-O3-H14 179°; O1-B2-C4-C5 -3°; C4-C5-C6-O7 135°; C5-C6-O7-H18 170°	0.015
3	H13-O1-B2-O3 0°; O1-B2-O3-H14 178°; O1-B2-C4-C5 176°; C4-C5-C6-O7 -16°; C5-C6-O7-H18 -50°	0.033

CC(C)[C@H](Cl)CCCF

conformer	shape	relative energy (eV)
1	C1-C2-C4-Cl5 64°; C2-C4-C6-C7 -170°; C4-C6-C7-C8 176°; C6-C7-C8-F9 -62°	0.000
2	C1-C2-C4-Cl5 69°; C2-C4-C6-C7 -171°; C4-C6-C7-C8 177°; C6-C7-C8-F9 -62°	0.018
3	C1-C2-C4-Cl5 176°; C2-C4-C6-C7 57°; C4-C6-C7-C8 179°; C6-C7-C8-F9 63°	0.021
4	C1-C2-C4-Cl5 -168°; C2-C4-C6-C7 -177°; C4-C6-C7-C8 54°; C6-C7-C8-F9 53°	0.027
5	C1-C2-C4-Cl5 65°; C2-C4-C6-C7 -58°; C4-C6-C7-C8 -173°; C6-C7-C8-F9 -180°	0.055

O=C(O)[C@H]1C[C@H]1Cl

conformer	shape	relative energy (eV)
1	O1-C2-O3-H8 -1°; O1-C2-C4-C5 -10°	0.000
2	O1-C2-O3-H8 3°; O1-C2-C4-C5 170°	0.046
3	O1-C2-O3-H8 169°; O1-C2-C4-C5 126°	0.207

COCC1=C[C@H]1CF

conformer	shape	relative energy (eV)
1	C1-O2-C3-C4 72°; O2-C3-C4-C5 2°; C5-C6-C7-F8 141°	0.000
2	C1-O2-C3-C4 -72°; O2-C3-C4-C5 -4°; C5-C6-C7-F8 141°	0.000
3	C1-O2-C3-C4 -179°; O2-C3-C4-C5 -1°; C5-C6-C7-F8 143°	0.004
4	C1-O2-C3-C4 -177°; O2-C3-C4-C5 -137°; C5-C6-C7-F8 -84°	0.026
5	C1-O2-C3-C4 79°; O2-C3-C4-C5 132°; C5-C6-C7-F8 143°	0.026